# Calculated electron affinities of radicals (gas phase, 298.15 K, machine-learned potential, ±1.9 kJ/mol)

| radical | anion | electron affinity (kJ/mol) |
| --- | --- | --- |
| CC([CH]C#N)C1CC1 | CC([CH-]C#N)C1CC1 | 141 |
| CC([CH]C#N)Cc1ccccc1 | CC([CH-]C#N)Cc1ccccc1 | 154 |
| C[C](CC#N)C(N)=O | C[C-](CC#N)C(N)=O | 184 |
| CC([CH]C#N)C(N)=O | CC([CH-]C#N)C(N)=O | 191 |
| CC(CC#N)C([NH])=O | CC(CC#N)C([NH-])=O | 326 |